# Calculated enthalpies of homolysis (gas phase, 298.15 K, some bonds left out, ±3 kJ/mol)

## COCN(c1ccccc1)C1CC(OC)C(Cl)S1

bond: radicals formed | enthalpy of homolysis (kJ/mol)
C-H: COCN(c1cc[c]cc1)C1CC(OC)C(Cl)S1 + [H] | 475.7
C-H: COCN(c1c[c]ccc1)C1CC(OC)C(Cl)S1 + [H] | 470.3
C-H: COCN(c1[c]cccc1)C1CC(OC)C(Cl)S1 + [H] | 468.0
C-H: COCN(c1ccccc1)C1[CH]C(OC)C(Cl)S1 + [H] | 419.9
C-H: [CH2]OCN(c1ccccc1)C1CC(OC)C(Cl)S1 + [H] | 405.7
C-N: COC[N]C1CC(OC)C(Cl)S1 + [c]1ccccc1 | 403.9
C-H: [CH2]OC1CC(N(COC)c2ccccc2)SC1Cl + [H] | 401.3
C-H: CO[CH]N(c1ccccc1)C1CC(OC)C(Cl)S1 + [H] | 398.4
C-H: COCN(c1ccccc1)C1C[C](OC)C(Cl)S1 + [H] | 397.4
C-H: COCN(c1ccccc1)C1CC(OC)[C](Cl)S1 + [H] | 384.7
C-H: COCN([C]1CC(OC)C(Cl)S1)c1ccccc1 + [H] | 383.1
C-O: COCN(c1ccccc1)C1C[CH]C(Cl)S1 + C[O] | 357.1
C-O: COCN(c1ccccc1)C1CC([O])C(Cl)S1 + [CH3] | 355.2
C-O: [CH3] + COC1CC(N(C[O])c2ccccc2)SC1Cl | 349.2
C-O: C[O] + [CH2]N(c1ccccc1)C1CC(OC)C(Cl)S1 | 343.1
C-Cl: COCN(c1ccccc1)C1CC(OC)[CH]S1 + [Cl] | 316.3
C-N: [CH2]OC + COC1CC([N]c2ccccc2)SC1Cl | 299.4
C-N: COC[N]c1ccccc1 + COC1C[CH]SC1Cl | 283.6

## COCN(c1ncc([Si](C)(C)C)nn1)c1nnn[nH]1

C-N: COC[N]c1ncc([Si](C)(C)C)nn1 + [c]1nnn[nH]1 | 472.3
C-H: COCN(c1n[c]c([Si](C)(C)C)nn1)c1nnn[nH]1 + [H] | 438.1
N-H: COCN(C1=NN=N[N]1)c1ncc([Si](C)(C)C)nn1 + [H] | 431.4
C-Si: COCN(c1nc[c]nn1)c1nnn[nH]1 + C[Si](C)C | 430.9
C-N: COC[N]c1nnn[nH]1 + C[Si](C)(C)c1cn[c]nn1 | 418.8
C-H: CO[CH]N(c1ncc([Si](C)(C)C)nn1)c1nnn[nH]1 + [H] | 409.8
C-H: [CH2]OCN(c1ncc([Si](C)(C)C)nn1)c1nnn[nH]1 + [H] | 404.6
C-Si: COCN(c1ncc([Si](C)C)nn1)c1nnn[nH]1 + [CH3] | 383.6
C-O: [CH3] + C[Si](C)(C)c1cnc(N(C[O])c2nnn[nH]2)nn1 | 350.1
C-O: C[O] + [CH2]N(c1ncc([Si](C)(C)C)nn1)c1nnn[nH]1 | 349.0
C-N: [CH2]OC + C[Si](C)(C)c1cnc([N]c2nnn[nH]2)nn1 | 340.7

## COCN1CCCC2CC(CCO)CC21

O-H: COCN1CCCC2CC(CC[O])CC21 + [H] | 437.9
C-H: COCN1C[CH]CC2CC(CCO)CC21 + [H] | 419.1
C-H: COCN1CC[CH]C2CC(CCO)CC21 + [H] | 418.2
C-H: COCN1CCCC2CC([CH]CO)CC21 + [H] | 415.5
C-H: COCN1CCCC2CC(CCO)[CH]C21 + [H] | 412.7
C-H: COCN1CCCC2[CH]C(CCO)CC21 + [H] | 409.4
C-H: [CH2]OCN1CCCC2CC(CCO)CC21 + [H] | 405.6
C-H: COCN1CCC[C]2CC(CCO)CC21 + [H] | 399.6
C-H: CO[CH]N1CCCC2CC(CCO)CC21 + [H] | 397.8
C-H: COCN1CCCC2CC(C[CH]O)CC21 + [H] | 397.7
C-H: COCN1CCCC2C[C](CCO)CC21 + [H] | 397.4
C-O: [CH2]CC1CC2CCCN(COC)C2C1 + [OH] | 393.1
C-H: COCN1[CH]CCC2CC(CCO)CC21 + [H] | 391.1
C-H: COCN1CCCC2CC(CCO)C[C]21 + [H] | 383.0
C-C: COCN1CCCC2C[CH]CC21 + [CH2]CO | 361.9
C-C: [CH2]C1CC2CCCN(COC)C2C1 + [CH2]O | 361.8
C-O: [CH3] + [O]CN1CCCC2CC(CCO)CC21 | 347.1
C-O: C[O] + [CH2]N1CCCC2CC(CCO)CC21 | 342.5
C-N: [CH2]OC + OCCC1CC2CCC[N]C2C1 | 339.4